## Computed conformers (isolated molecules, atoms numbered as in the SMILES, hydrogens last, ±0.1 kcal/mol)

### CC(=O)N(C)[C@@H]1CN[C@@H]2OOC[C@@H]21

conformer  shape                                 energy above the lowest (kcal/mol)
1          C1-C2-N4-C5 -5°; C2-N4-C6-C7 -166°    0.00
2          C1-C2-N4-C5 -179°; C2-N4-C6-C7 -149°  1.16
3          C1-C2-N4-C5 10°; C2-N4-C6-C7 -179°    2.67
4          C1-C2-N4-C5 -5°; C2-N4-C6-C7 -164°    3.08
5          C1-C2-N4-C5 -25°; C2-N4-C6-C7 -37°    3.55

### CC(=O)N(C)[C@@H]1CN[C@@H]2OOC[C@H]21

conformer  shape                                energy above the lowest (kcal/mol)
1          C1-C2-N4-C5 10°; C2-N4-C6-C7 -88°    0.00
2          C1-C2-N4-C5 1°; C2-N4-C6-C7 -106°    0.03
3          C1-C2-N4-C5 -177°; C2-N4-C6-C7 -99°  0.92
4          C1-C2-N4-C5 9°; C2-N4-C6-C7 54°      1.46

### CC(=O)N(C)[C@@H]1CN[C@H]2OOC[C@@H]12

conformer  shape                                                             energy above the lowest (kcal/mol)
1          C1-C2-N4-C5 178°; C2-N4-C6-C7 -137°                               0.00
2          C1-C2-N4-C5 -5°; C2-N4-C6-C7 63°                                  1.82
3          C1-C2-N4-C5 -177°; C2-N4-C6-C7 -112°                              1.86
4          C1-C2-N4-C5 -4°; C2-N4-C6-C7 63°; hydrogen bond N8-H···O3 2.26 Å  1.90
5          C1-C2-N4-C5 25°; C2-N4-C6-C7 170°                                 2.73

### CC(=O)N(C)[C@@H]1CN[C@H]2OOC[C@H]12

conformer  shape                                 energy above the lowest (kcal/mol)
1          C1-C2-N4-C5 5°; C2-N4-C6-C7 -168°     0.00
2          C1-C2-N4-C5 4°; C2-N4-C6-C7 21°       0.50
3          C1-C2-N4-C5 177°; C2-N4-C6-C7 -159°   1.27
4          C1-C2-N4-C5 -177°; C2-N4-C6-C7 -158°  1.44
5          C1-C2-N4-C5 3°; C2-N4-C6-C7 -168°     1.60

### CC(=O)N(C)[C@@H]1OCC[C@@](C)(CN)[C@@H]1N(C)C

conformer  shape                                                                                                                                                                                 energy above the lowest (kcal/mol)
1          C1-C2-N4-C5 0°; C2-N4-C6-O7 -158°; C9-C10-C12-N13 -52°; C10-C12-N13-H34 90°; C10-C14-N15-C16 149°; N4 on C6 equatorial; C11 on C10 equatorial; C12 on C10 axial; N15 on C14 axial     0.00
2          C1-C2-N4-C5 -179°; C2-N4-C6-O7 -141°; C9-C10-C12-N13 -60°; C10-C12-N13-H34 -57°; C10-C14-N15-C16 89°; N4 on C6 equatorial; C11 on C10 equatorial; C12 on C10 axial; N15 on C14 axial  1.09
3          C1-C2-N4-C5 -180°; C2-N4-C6-O7 -141°; C9-C10-C12-N13 58°; C10-C12-N13-H34 92°; C10-C14-N15-C16 -54°; N4 on C6 equatorial; C11 on C10 equatorial; C12 on C10 axial; N15 on C14 axial   3.00
4          C1-C2-N4-C5 -8°; C2-N4-C6-O7 -163°; C9-C10-C12-N13 58°; C10-C12-N13-H34 -63°; C10-C14-N15-C16 -64°                                                                                    4.39
5          C1-C2-N4-C5 177°; C2-N4-C6-O7 40°; C9-C10-C12-N13 -62°; C10-C12-N13-H34 -58°; C10-C14-N15-C16 93°; N4 on C6 equatorial; C11 on C10 equatorial; C12 on C10 axial; N15 on C14 axial     4.85

### CC(=O)N(C)[C@@H]1OCC[C@@](C)(CN)[C@H]1N(C)C

conformer  shape                                                                                                                                                                                     energy above the lowest (kcal/mol)
1          C1-C2-N4-C5 -168°; C2-N4-C6-O7 -84°; C9-C10-C12-N13 66°; C10-C12-N13-H34 -167°; C10-C14-N15-C16 96°                                                                                       0.00
2          C1-C2-N4-C5 170°; C2-N4-C6-O7 59°; C9-C10-C12-N13 -161°; C10-C12-N13-H34 79°; C10-C14-N15-C16 -133°; N4 on C6 equatorial; C11 on C10 equatorial; C12 on C10 axial; N15 on C14 equatorial  0.66
3          C1-C2-N4-C5 -16°; C2-N4-C6-O7 70°; C9-C10-C12-N13 65°; C10-C12-N13-H34 -48°; C10-C14-N15-C16 -133°                                                                                        0.78
4          C1-C2-N4-C5 167°; C2-N4-C6-O7 56°; C9-C10-C12-N13 52°; C10-C12-N13-H34 -160°; C10-C14-N15-C16 -133°; N4 on C6 equatorial; C11 on C10 equatorial; C12 on C10 axial; N15 on C14 equatorial  2.17
5          C1-C2-N4-C5 -16°; C2-N4-C6-O7 65°; C9-C10-C12-N13 -60°; C10-C12-N13-H34 55°; C10-C14-N15-C16 98°                                                                                          3.15